# Bonds broken and formed (computed, gas phase, 298.15 K, bond dissociation enthalpies in kJ/mol, from a machine-learned potential, ±1.9 kJ/mol)

CC1CCC(=O)N1 + methane, C → ethane, CC + O=C1CCCN1: ΔH 26 kJ/mol
  broken: C-C in CC1CCC(=O)N1 354, C-H in methane, C 438
  formed: C-C in ethane, CC 377, C-H in O=C1CCCN1 389